## Isomers, computed (isolated molecules, 298.15 K)

### C13H8O2 (±0.03 eV)

isomer: relative enthalpy (eV)
C#Cc1cccc2ccc(C(=O)O)cc12: 0.000
C#Cc1ccc2cccc(C(=O)O)c2c1: 0.145

### C15H16N2 (±0.012 eV)

Nc1ccc([C@H]2CC[C@@H]2c2ccncc2)cc1: 0.000
Nc1ccc([C@H]2CC[C@H]2c2ccncc2)cc1: 0.068

### C9H16FNO3S (±0.03 eV)

CC(=O)N[C@]1(F)CCCC[C@@H]1S(C)(=O)=O: 0.000
C[C@H]([C@H]1C[C@@H](C(N)=O)C[C@@H]1F)S(C)(=O)=O: 0.267
COC(=O)CN(C)[C@]1(C)C[C@]1(F)SCO: 2.328

### C3H8O3Si (±0.014 eV)

O=C(C[SiH3])C(O)O: 0.000
O=CC(O)(O)C[SiH3]: 0.160

### C11H10N2O (±0.01 eV)

CC#C/C=N\C(=O)Cc1ccncc1: 0.000
CC#C/C=N/C(=O)Cc1ccncc1: 0.073

### C10H10F3NO4 (±0.012 eV)

O=[N+]([O-])c1ccc([C@H](O)[C@H](O)CC(F)(F)F)cc1: 0.000
O=[N+]([O-])c1ccc([C@H](O)[C@@H](O)CC(F)(F)F)cc1: 0.028